Electron affinities of radicals (calculated, gas phase, 298.15 K, from a machine-learned potential, ±0.03 eV)

| radical | anion | electron affinity (eV) |
| --- | --- | --- |
| [CH2]S(=O)(=O)c1cnc(C(=O)OC)nc1 | [CH2-]S(=O)(=O)c1cnc(C(=O)OC)nc1 | 2.980 |
| COC(=O)[CH]C(C)CC(=O)OC | COC(=O)[CH-]C(C)CC(=O)OC | 1.873 |
| COC(=O)C[C](Cl)C=O | COC(=O)C[C-](Cl)C=O | 2.218 |
| [C]#COC1CSCC1P(C)CC(C)(C)C | [C-]#COC1CSCC1P(C)CC(C)(C)C | 2.918 |
| [NH]N(C(=O)NCCC(=O)C1CCCC2CNCC21)c1nc(Cl)ns1 | [NH-]N(C(=O)NCCC(=O)C1CCCC2CNCC21)c1nc(Cl)ns1 | 2.133 |
| NN(C(=O)[N]CCC(=O)C1CCCC2CNCC21)c1nc(Cl)ns1 | NN(C(=O)[N-]CCC(=O)C1CCCC2CNCC21)c1nc(Cl)ns1 | 3.858 |
| NN(C(=O)NC[CH]C(=O)C1CCCC2CNCC21)c1nc(Cl)ns1 | NN(C(=O)NC[CH-]C(=O)C1CCCC2CNCC21)c1nc(Cl)ns1 | 2.962 |
| NN(C(=O)NCCC(=O)[C]1CCCC2CNCC12)c1nc(Cl)ns1 | NN(C(=O)NCCC(=O)[C-]1CCCC2CNCC12)c1nc(Cl)ns1 | 2.107 |